## Calculated bonds broken and formed (isolated molecules, 298.15 K, bond dissociation enthalpies in kcal/mol, ±0.4 kcal/mol)

C=COC (methyl vinyl ether) + F (hydrogen fluoride) → C=CF + CO (methanol): ΔH 8.6 kcal/mol
  broken: C-O in C=COC (methyl vinyl ether) 101.1, F-H in F (hydrogen fluoride) 136.3
  formed: C-F in C=CF 124.1, O-H in CO (methanol) 104.7